**Conformers (calculated, gas phase, atoms numbered as in the SMILES, hydrogens last, ±0.1 kcal/mol)**

COC(=O)[C@]12CC[C@@]1(COc1ncc(SC)c(C)n1)N2:

conformer: shape | ΔE (kcal/mol)
1: C1-O2-C3-O4 0°; O2-C3-C5-C6 3°; C7-C8-C9-O10 -26°; C8-C9-O10-C11 -72°; C9-O10-C11-N12 -4° | 0.00
2: C1-O2-C3-O4 0°; O2-C3-C5-C6 2°; C7-C8-C9-O10 78°; C8-C9-O10-C11 86°; C9-O10-C11-N12 178° | 0.92
3: C1-O2-C3-O4 -1°; O2-C3-C5-C6 0°; C7-C8-C9-O10 -48°; C8-C9-O10-C11 179°; C9-O10-C11-N12 -1° | 0.99
4: C1-O2-C3-O4 -1°; O2-C3-C5-C6 -8°; C7-C8-C9-O10 -51°; C8-C9-O10-C11 -179°; C9-O10-C11-N12 -3° | 2.02
5: C1-O2-C3-O4 -1°; O2-C3-C5-C6 -7°; C7-C8-C9-O10 -49°; C8-C9-O10-C11 -179°; C9-O10-C11-N12 -2° | 2.10

COC(=O)[C@]12CC[C@H]1CC[C@H]2C[C@H]1CCOC1:

1: C1-O2-C3-O4 -1°; O2-C3-C5-C6 165°; C10-C11-C12-C13 173°; C11-C12-C13-C14 63° | 0.00
2: C1-O2-C3-O4 0°; O2-C3-C5-C6 5°; C10-C11-C12-C13 -179°; C11-C12-C13-C14 67° | 0.05
3: C1-O2-C3-O4 -1°; O2-C3-C5-C6 162°; C10-C11-C12-C13 -64°; C11-C12-C13-C14 -176° | 0.74
4: C1-O2-C3-O4 0°; O2-C3-C5-C6 43°; C10-C11-C12-C13 -64°; C11-C12-C13-C14 -175° | 0.84
5: C1-O2-C3-O4 1°; O2-C3-C5-C6 -40°; C10-C11-C12-C13 -64°; C11-C12-C13-C14 -177° | 1.35

COC(=O)[C@]12CC[C@H]1CC[C@H]2C[C@@H]1CCOC1:

1: C1-O2-C3-O4 -1°; O2-C3-C5-C6 168°; C10-C11-C12-C13 -177°; C11-C12-C13-C14 178° | 0.00
2: C1-O2-C3-O4 -1°; O2-C3-C5-C6 165°; C10-C11-C12-C13 171°; C11-C12-C13-C14 176° | 0.21
3: C1-O2-C3-O4 0°; O2-C3-C5-C6 175°; C10-C11-C12-C13 178°; C11-C12-C13-C14 -90° | 1.07
4: C1-O2-C3-O4 1°; O2-C3-C5-C6 -34°; C10-C11-C12-C13 -62°; C11-C12-C13-C14 -61° | 1.51
5: C1-O2-C3-O4 0°; O2-C3-C5-C6 157°; C10-C11-C12-C13 -74°; C11-C12-C13-C14 -173° | 1.74

COC(=O)[C@]12CC[C@H]1CC[C@@H]2C[C@H]1CCOC1:

1: C1-O2-C3-O4 1°; O2-C3-C5-C6 -33°; C10-C11-C12-C13 173°; C11-C12-C13-C14 179° | 0.00
2: C1-O2-C3-O4 1°; O2-C3-C5-C6 -44°; C10-C11-C12-C13 157°; C11-C12-C13-C14 169° | 0.13
3: C1-O2-C3-O4 1°; O2-C3-C5-C6 -36°; C10-C11-C12-C13 64°; C11-C12-C13-C14 63° | 0.25
4: C1-O2-C3-O4 -1°; O2-C3-C5-C6 154°; C10-C11-C12-C13 64°; C11-C12-C13-C14 63° | 0.35
5: C1-O2-C3-O4 1°; O2-C3-C5-C6 -34°; C10-C11-C12-C13 76°; C11-C12-C13-C14 176° | 1.15

COC(=O)[C@]12CC[C@H]1CC[C@@H]2C[C@@H]1CCOC1:

1: C1-O2-C3-O4 1°; O2-C3-C5-C6 -63°; C10-C11-C12-C13 65°; C11-C12-C13-C14 175° | 0.00
2: C1-O2-C3-O4 1°; O2-C3-C5-C6 -48°; C10-C11-C12-C13 160°; C11-C12-C13-C14 -66° | 0.62
3: C1-O2-C3-O4 -1°; O2-C3-C5-C6 154°; C10-C11-C12-C13 176°; C11-C12-C13-C14 -73° | 0.94
4: C1-O2-C3-O4 1°; O2-C3-C5-C6 -36°; C10-C11-C12-C13 64°; C11-C12-C13-C14 177° | 0.99

COC(=O)[C@]12CC[C@H]1CCC[C@H]2/C(C)=N\c1cnnn1/C=N/O:

1: C1-O2-C3-O4 -2°; O2-C3-C5-C6 30°; C11-C12-C13-C14 86°; C13-N15-C16-C17 -75°; N19-N20-C21-N22 165° | 0.00
2: C1-O2-C3-O4 2°; O2-C3-C5-C6 -55°; C11-C12-C13-C14 67°; C13-N15-C16-C17 -46°; N19-N20-C21-N22 16°; C3 on C5 equatorial; C6 on C5 axial; C7 on C8 axial; C13 on C12 equatorial | 0.68
3: C1-O2-C3-O4 1°; O2-C3-C5-C6 -173°; C11-C12-C13-C14 -93°; C13-N15-C16-C17 -82°; N19-N20-C21-N22 -170° | 2.18
4: C1-O2-C3-O4 1°; O2-C3-C5-C6 -21°; C11-C12-C13-C14 76°; C13-N15-C16-C17 -53°; N19-N20-C21-N22 16° | 2.53